A relaxed molecule, computed positions (Å). Atoms in the order of the SMILES, hydrogens last

29
C9H16O4
C 0.41 2.19 -0.63
C 0.65 1.50 0.71
C 1.85 0.57 0.60
C 0.92 2.56 1.78
C -0.62 0.73 1.15
C -1.08 -0.32 0.18
O -1.80 -0.03 -0.77
C -0.66 -1.75 0.41
C -0.93 -2.64 -0.79
O -2.29 -2.69 -1.16
C -0.05 -2.23 -1.98
O 1.07 -1.82 -1.85
O -0.62 -2.40 -3.17
H 1.29 2.79 -0.89
H -0.45 2.86 -0.59
H 0.25 1.48 -1.44
H 2.75 1.15 0.38
H 2.02 0.04 1.54
H 1.74 -0.16 -0.20
H 0.08 3.24 1.88
H 1.10 2.09 2.75
H 1.81 3.14 1.51
H -1.44 1.44 1.26
H -0.42 0.26 2.12
H 0.39 -1.79 0.68
H -1.23 -2.12 1.27
H -0.64 -3.66 -0.55
H -2.57 -1.77 -1.21
H -1.53 -2.68 -3.00

Bonds of each atom but hydrogen, with their lengths:
C1: C2 1.53, H14 1.10, H15 1.09, H16 1.09
C2: C1 1.53, C3 1.52, C4 1.53, C5 1.55
C3: C2 1.52, H17 1.09, H18 1.09, H19 1.09
C4: C2 1.53, H20 1.09, H21 1.09, H22 1.10
C5: C2 1.55, C6 1.50, H23 1.09, H24 1.10
C6: C5 1.50, O7 1.23, C8 1.51
O7: C6 1.23
C8: C6 1.51, C9 1.52, H25 1.08, H26 1.10
C9: C8 1.52, O10 1.41, C11 1.54, H27 1.09
O10: C9 1.41, H28 0.96
C11: C9 1.54, O12 1.20, O13 1.33
O12: C11 1.20
O13: C11 1.33, H29 0.97

Double bonds: C6=O7, C11=O12

SMILES: CC(C)(C)CC(=O)C[C@@H](O)C(=O)O